## Computed deprotonation enthalpy by substituent (gas phase, 298.15 K, ±1.9 kJ/mol)

substituent: molecule | product | deprotonation enthalpy (kJ/mol)
- formyl: NC(C=O)C(=O)O | NC(C=O)C(=O)[O-] | 1383.9
- ethynyl: C#CC(N)C(=O)O | C#CC(N)C(=O)[O-] | 1401.8
- acetamido: CC(=O)NC(N)C(=O)O | CC(=O)NC(N)C(=O)[O-] | 1402.1
- dimethylphosphino: CP(C)C(N)C(=O)O | CP(C)C(N)C(=O)[O-] | 1409.8
- 4-aminophenyl: Nc1ccc(C(N)C(=O)O)cc1 | Nc1ccc(C(N)C(=O)[O-])cc1 | 1418.7